Addition of water to the C≡N bond with O by substituent (computed, isolated molecules, 298.15 K, ±3 kJ/mol)

substituent,molecule,product,reaction enthalpy (kJ/mol)
amino,COc1ccc(CC(N)(O)C#N)cc1,COc1ccc(CC(N)(O)C(N)=O)cc1,-104
propynyl,CC#CC(O)(C#N)Cc1ccc(OC)cc1,CC#CC(O)(Cc1ccc(OC)cc1)C(N)=O,-104
methylthio,COc1ccc(CC(O)(C#N)SC)cc1,COc1ccc(CC(O)(SC)C(N)=O)cc1,-102
difluoromethyl,COc1ccc(CC(O)(C#N)C(F)F)cc1,COc1ccc(CC(O)(C(N)=O)C(F)F)cc1,-102
aminomethyl,COc1ccc(CC(O)(C#N)CN)cc1,COc1ccc(CC(O)(CN)C(N)=O)cc1,-97
H,COc1ccc(CC(O)C#N)cc1,COc1ccc(CC(O)C(N)=O)cc1,-94